Bonds broken and formed (computed, isolated molecules, 298.15 K, bond dissociation enthalpies in kcal/mol, machine-learned potential, ±0.5 kcal/mol)

CN(C(=O)O)[Si](C)(C)C + O -> C[Si](C)(C)N(CO)C(=O)O + [H][H]: ΔH 14.8 kcal/mol
  broken: C-H in CN(C(=O)O)[Si](C)(C)C 94.1, O-H in O 118.6
  formed: C-O in C[Si](C)(C)N(CO)C(=O)O 93.8, H-H in [H][H] 104.1

CN(C)NC(=O)O + C -> COC(=O)NN(C)C + [H][H]: ΔH 23.4 kcal/mol
  broken: O-H in CN(C)NC(=O)O 110.3, C-H in C 104.7
  formed: O-C in COC(=O)NN(C)C 87.5, H-H in [H][H] 104.1